**Tautomeric equilibria (calculated, isolated molecules, 298.15 K, ±1.6 kJ/mol)**

tautomer A: tautomer B, ΔH (A to B) (kJ/mol), ΔG (A to B) (kJ/mol)
- O=CC(=O)C1CCC1: O=CC(O)=C1CCC1, 5, 7
- C#CCCC(C=O)CCl: C#CCCC(=CO)CCl, 30, 29